Computed electron affinities of radicals (isolated molecules, 298.15 K, from a machine-learned potential, ±0.6 kcal/mol):

| radical | anion | electron affinity (kcal/mol) |
| --- | --- | --- |
| [CH2]C(=O)Oc1ccnc(C(=O)O)n1 | [CH2-]C(=O)Oc1ccnc(C(=O)O)n1 | 70.7 |
| CCc1ccc2c(c1)[N]C=N2 | CCc1ccc2nc[n-]c2c1 | 70.9 |
| CC(=O)Oc1ccnc(C([O])=O)n1 | CC(=O)Oc1ccnc(C(=O)[O-])n1 | 89.0 |